Calculated electron affinities of radicals (isolated molecules, 298.15 K, ±0.5 kcal/mol)

radical: anion, electron affinity (kcal/mol)
COc1ccc(C=C[CH]C=O)cc1: COc1ccc(C=C[CH-]C=O)cc1, 44.4
CP(C)CC=CCC[O]: CP(C)CC=CCC[O-], 49.5
CP(C)(=O)C=CCC[O]: CP(C)(=O)C=CCC[O-], 53.3
CP(C)C=C[CH]S(C)(=O)=O: CP(C)C=C[CH-]S(C)(=O)=O, 53.4
[CH2]S(=O)(=O)CC=CP(C)C: [CH2-]S(=O)(=O)CC=CP(C)C, 55.3